Computed geometry (isolated molecules, Å, at the energy minimum)

33
C10H19N3O
H -0.318 -3.112 -1.274
H -0.804 0.565 2.587
H -2.306 -1.252 -0.979
C -0.341 0.683 0.624
C -2.271 -0.476 1.655
H -0.380 2.782 1.239
C 0.335 1.994 1.010
C 2.790 0.703 -1.220
H 2.126 2.854 0.105
H -3.487 -2.125 1.140
C 0.336 -1.100 -1.118
C -2.424 -1.877 1.084
N 3.608 1.430 -1.891
C -1.957 -2.082 -0.357
C 1.222 2.325 -0.180
H 1.230 -1.475 -1.622
H 0.949 1.814 1.897
H -0.250 -0.585 -1.885
H -2.470 -2.967 -0.735
H 0.701 2.930 -0.921
N 1.551 1.002 -0.733
H -2.868 0.223 1.051
H 0.010 -2.627 0.369
H -1.134 0.892 -0.106
H 3.730 3.096 -2.716
H 3.146 -0.305 -1.046
C -0.446 -2.292 -0.566
N -0.890 -0.024 1.772
C 0.783 -0.073 -0.091
O 3.045 2.704 -2.172
H -2.700 -0.474 2.658
H 1.382 -0.572 0.684
H -1.900 -2.581 1.735

Structure: O/N=C\N1CC[C@@H]2NCCCCC[C@H]21

21
C6H12N2O
H -1.340 1.266 -2.136
H 0.649 -0.074 -1.638
H 1.658 0.698 0.629
H -1.119 1.450 1.630
H 0.395 2.437 -0.828
C -0.276 -0.257 -1.074
C -1.161 0.979 -1.100
C 0.544 -1.879 0.510
C -0.197 1.682 1.094
H 0.870 -2.104 1.522
C -0.526 2.127 -0.325
H 0.316 2.475 1.641
H -2.127 0.730 -0.656
O 1.034 -3.988 0.155
H -1.189 2.993 -0.311
N 0.044 -0.618 0.300
N 0.591 -2.764 -0.412
C 0.682 0.444 1.068
H -0.770 -1.108 -1.535
H 0.861 0.073 2.077
H 1.060 -4.563 -0.611

Structure: O/N=C/N1CCCCC1